Bond dissociation enthalpy by substituent (calculated, isolated molecules, 298.15 K, ±0.6 kcal/mol)

substituent      molecule                 product                          bond dissociation enthalpy (kcal/mol)
carbamoyl        NC(=O)CSCCc1ccccc1       NC(=O)C[S] + [CH2]Cc1ccccc1      76.2
amino            NCSCCc1ccccc1            NC[S] + [CH2]Cc1ccccc1           74.0
methoxycarbonyl  COC(=O)CSCCc1ccccc1      COC(=O)C[S] + [CH2]Cc1ccccc1     76.0
methyl           CCSCCc1ccccc1            CC[S] + [CH2]Cc1ccccc1           74.2
tert-butyl       CC(C)(C)CSCCc1ccccc1     CC(C)(C)C[S] + [CH2]Cc1ccccc1    73.9
acetyl           CC(=O)CSCCc1ccccc1       CC(=O)C[S] + [CH2]Cc1ccccc1      76.9
acetoxy          CC(=O)OCSCCc1ccccc1      CC(=O)OC[S] + [CH2]Cc1ccccc1     74.2
benzyl           c1ccc(CCSCCc2ccccc2)cc1  [CH2]Cc1ccccc1 + [S]CCc1ccccc1   76.1
methoxy          COCSCCc1ccccc1           COC[S] + [CH2]Cc1ccccc1          75.4
cyclopropyl      c1ccc(CCSCC2CC2)cc1      [CH2]Cc1ccccc1 + [S]CC1CC1       75.2
dimethylamino    CN(C)CSCCc1ccccc1        CN(C)C[S] + [CH2]Cc1ccccc1       74.7
fluoro           FCSCCc1ccccc1            FC[S] + [CH2]Cc1ccccc1           75.2
H                CSCCc1ccccc1             C[S] + [CH2]Cc1ccccc1            73.6
carboxy          O=C(O)CSCCc1ccccc1       O=C(O)C[S] + [CH2]Cc1ccccc1      77.0
chloro           ClCSCCc1ccccc1           [S]CCl + [CH2]Cc1ccccc1          77.0
phenyl           c1ccc(CCSCc2ccccc2)cc1   [CH2]Cc1ccccc1 + [S]Cc1ccccc1    77.3
mercapto         SCSCCc1ccccc1            [S]CS + [CH2]Cc1ccccc1           76.3
formyl           O=CCSCCc1ccccc1          O=CC[S] + [CH2]Cc1ccccc1         76.4
ethyl            CCCSCCc1ccccc1           CCC[S] + [CH2]Cc1ccccc1          74.2
methylsulfonyl   CS(=O)(=O)CSCCc1ccccc1   CS(=O)(=O)C[S] + [CH2]Cc1ccccc1  78.9